Computed isomers (isolated molecules, 298.15 K, machine-learned potential, ±0.18 kcal/mol):

**C16H19N3O2S**

{"isomer": "CC(C)(C)c1ncncc1/N=C/c1cccc(S(C)(=O)=O)c1", "enthalpy_above_the_lowest_of_these_kcal_per_mol": 0.0}
{"isomer": "CC(C)(C)c1ncncc1/N=C\\c1cccc(S(C)(=O)=O)c1", "enthalpy_above_the_lowest_of_these_kcal_per_mol": 3.2}

**C5H8BrN**

{"isomer": "C=C(C)/C=N/CBr", "enthalpy_above_the_lowest_of_these_kcal_per_mol": 0.0}
{"isomer": "C=C(C)/C=N\\CBr", "enthalpy_above_the_lowest_of_these_kcal_per_mol": 6.8}

**C5H10FNO**

{"isomer": "C/N=C(\\F)CCOC", "enthalpy_above_the_lowest_of_these_kcal_per_mol": 0.0}
{"isomer": "C/N=C(/F)CCOC", "enthalpy_above_the_lowest_of_these_kcal_per_mol": 2.2}

**C7H10O2**

{"isomer": "O=C(O)/C=C/CC1CC1", "enthalpy_above_the_lowest_of_these_kcal_per_mol": 0.0}
{"isomer": "O=C(O)/C=C\\CC1CC1", "enthalpy_above_the_lowest_of_these_kcal_per_mol": 1.9}